# Electron affinities of radicals (calculated, isolated molecules, 298.15 K, machine-learned potential, ±0.5 kcal/mol)

| radical | anion | electron affinity (kcal/mol) |
| --- | --- | --- |
| [NH]Nc1ccno1 | [NH-]Nc1ccno1 | 23.5 |
| N[N]c1ccno1 | N[N-]c1ccno1 | 34.7 |
| N[N]c1ccsc1S(N)(=O)=O | N[N-]c1ccsc1S(N)(=O)=O | 48.8 |
| [NH]S(=O)(=O)c1sccc1NN | [NH-]S(=O)(=O)c1sccc1NN | 80.8 |
| [NH]Nc1ccsn1 | [NH-]Nc1ccsn1 | 16.7 |
| [NH]Nc1cnc[nH]1 | [NH-]Nc1cnc[nH]1 | 19.4 |
| N[N]c1cnc[nH]1 | N[N-]c1cnc[nH]1 | 22.3 |
| [NH]Nc1cncc(O)c1 | [NH-]Nc1cncc(O)c1 | 20.5 |
| N[N]c1cncc(O)c1 | N[N-]c1cncc(O)c1 | 34.4 |
| NNc1cncc([O])c1 | NNc1cncc([O-])c1 | 58.5 |
| [NH]Nc1cnccc1Cc1cc2n[nH]cc2cc1NO | [NH-]Nc1cnccc1Cc1cc2n[nH]cc2cc1NO | 20.0 |
| N[N]c1cnccc1Cc1cc2n[nH]cc2cc1NO | N[N-]c1cnccc1Cc1cc2n[nH]cc2cc1NO | 44.1 |
| NNc1cnccc1Cc1cc2c(cc1NO)=C[N]N=2 | NNc1cnccc1Cc1cc2n[n-]cc2cc1NO | 68.1 |
| NNc1cnccc1Cc1cc2n[nH]cc2cc1[N]O | NNc1cnccc1Cc1cc2n[nH]cc2cc1[N-]O | 45.9 |
| NNc1cnccc1Cc1cc2n[nH]cc2cc1N[O] | NNc1cnccc1Cc1cc2n[nH]cc2cc1N[O-] | 40.0 |